Calculated conformers of O=[N+]([O-])c1nsc(C#CN2CCCC2)n1 (isolated molecules, atoms numbered as in the SMILES, hydrogens last, ±0.1 kcal/mol)

| conformer | shape | relative energy (kcal/mol) |
| --- | --- | --- |
| 1 | O1-N2-C4-N5 155° | 0.00 |
| 2 | O1-N2-C4-N5 168° | 0.01 |
| 3 | O1-N2-C4-N5 153° | 0.01 |
| 4 | O1-N2-C4-N5 5° | 0.02 |
| 5 | O1-N2-C4-N5 1° | 2.49 |